## Deprotonation enthalpies (calculated, gas phase, 298.15 K, ±0.6 kcal/mol)

### C#CCC(=O)Nc1cccc([N+](=O)[O-])c1

{"ion_formed": "C#CCC(=O)[N-]c1cccc([N+](=O)[O-])c1", "atom": "N", "deprotonation_enthalpy_kcal_per_mol": 336.2}
{"ion_formed": "C#C[CH-]C(=O)Nc1cccc([N+](=O)[O-])c1", "atom": "C", "deprotonation_enthalpy_kcal_per_mol": 340.2}
{"ion_formed": "[C-]#CCC(=O)Nc1cccc([N+](=O)[O-])c1", "atom": "C", "deprotonation_enthalpy_kcal_per_mol": 356.8}

### O=[N+]([O-])C1CCC(Cl)O1

{"ion_formed": "O=[N+]([O-])[C-]1CCC(Cl)O1", "atom": "C", "deprotonation_enthalpy_kcal_per_mol": 356.1}

### CS(=O)(=O)OC=CCCc1ccccc1

{"ion_formed": "[CH2-]S(=O)(=O)OC=CCCc1ccccc1", "atom": "C", "deprotonation_enthalpy_kcal_per_mol": 356.6}

### N#CC(N)(CCc1ccccc1)c1ccco1

{"ion_formed": "N#CC([NH-])(CCc1ccccc1)c1ccco1", "atom": "N", "deprotonation_enthalpy_kcal_per_mol": 368.5}

### O=C(OCS)c1cccc(Br)c1

{"ion_formed": "O=C(OC[S-])c1cccc(Br)c1", "atom": "S", "deprotonation_enthalpy_kcal_per_mol": 341.0}